## Electron affinities of radicals, computed (gas phase, 298.15 K, ±1.8 kJ/mol)

radical: anion; electron affinity (kJ/mol)
C=C[C](S)S(C)=O: C=C[C-](S)S(C)=O; 176
[CH2]S(=O)C(S)C=C: C=CC(S)S([CH2-])=O; 206
C=CC([S])S(C)=O: C=CC([S-])S(C)=O; 284
C#CCC([O])(C#N)CN: C#CCC([O-])(C#N)CN; 304
[C]#CCC(O)(C#N)CN: [C-]#CCC(O)(C#N)CN; 355